Calculated bonds broken and formed (gas phase, 298.15 K, bond dissociation enthalpies in kcal/mol, from a machine-learned potential, ±0.5 kcal/mol):

COC(=O)C(CO)CO + hydrogen chloride, Cl → COC(=O)C(Cl)CO + methanol, CO: ΔH 14.2 kcal/mol
  broken: C-C in COC(=O)C(CO)CO 84.0, Cl-H in hydrogen chloride, Cl 103.0
  formed: C-Cl in COC(=O)C(Cl)CO 76.8, C-H in methanol, CO 96.0

CC(C)(C)CC=CC#N + chloromethane, CCl → CCC=CC#N + CC(C)(C)Cl: ΔH -4.3 kcal/mol
  broken: C-C in CC(C)(C)CC=CC#N 70.8, C-Cl in chloromethane, CCl 83.6
  formed: C-C in CCC=CC#N 73.3, C-Cl in CC(C)(C)Cl 85.4